Bond strengths, computed (isolated molecules, 298.15 K, from a machine-learned potential, ±0.5 kcal/mol)

**CC(C)(C)CNCCN**

bond,radicals formed,bond dissociation enthalpy (kcal/mol)
C-H,[CH2]C(C)(C)CNCCN + [H],101.7
N-H,CC(C)(C)CNCC[NH] + [H],99.0
N-H,CC(C)(C)C[N]CCN + [H],92.4
C-H,CC(C)(C)[CH]NCCN + [H],92.3
C-H,CC(C)(C)CNC[CH]N + [H],90.8
C-H,CC(C)(C)CN[CH]CN + [H],90.1
C-C,[CH3] + C[C](C)CNCCN,87.8
C-N,[CH2]CNCC(C)(C)C + [NH2],86.3
C-N,CC(C)(C)C[NH] + [CH2]CN,82.7
C-N,[CH2]C(C)(C)C + [NH]CCN,82.6
C-C,C[C](C)C + [CH2]NCCN,78.4
C-C,[CH2]NCC(C)(C)C + [CH2]N,75.4

**CC(=O)OC=CCl**

bond,radicals formed,bond dissociation enthalpy (kcal/mol)
C-H,CC(=O)O[C]=CCl + [H],114.6
C-H,CC(=O)OC=[C]Cl + [H],111.8
C-O,CC([O])=O + [CH]=CCl,99.6
C-H,[CH2]C(=O)OC=CCl + [H],98.3
C-C,[CH3] + O=[C]OC=CCl,96.9
C-Cl,[CH]=COC(C)=O + [Cl],95.9
C-O,C[C]=O + [O]C=CCl,71.8

**COCC(=O)c1cccc(N(C)C)c1**

bond,radicals formed,bond dissociation enthalpy (kcal/mol)
C-H,COCC(=O)c1[c]ccc(N(C)C)c1 + [H],112.6
C-H,COCC(=O)c1c[c]cc(N(C)C)c1 + [H],112.4
C-H,COCC(=O)c1cc[c]c(N(C)C)c1 + [H],111.2
C-H,COCC(=O)c1[c]c(N(C)C)ccc1 + [H],110.5
C-C,COC[C]=O + CN(C)c1c[c]ccc1,97.2
C-H,[CH2]OCC(=O)c1cccc(N(C)C)c1 + [H],96.6
C-N,COCC(=O)c1c[c]ccc1 + C[N]C,95.1
C-H,[CH2]N(C)c1cccc(C(=O)COC)c1 + [H],90.3
C-H,CO[CH]C(=O)c1cccc(N(C)C)c1 + [H],84.0
C-O,[CH3] + CN(C)c1cccc(C(=O)C[O])c1,83.1
C-C,[CH2]OC + CN(C)c1cccc([C]=O)c1,78.1
C-O,C[O] + [CH2]C(=O)c1cccc(N(C)C)c1,77.2
C-N,C[N]c1cccc(C(=O)COC)c1 + [CH3],70.7

**NC(=O)c1snnc1SCO**

bond,radicals formed,bond dissociation enthalpy (kcal/mol)
N-H,[NH]C(=O)c1snnc1SCO + [H],112.9
O-H,NC(=O)c1snnc1SC[O] + [H],109.0
C-C,N[C]=O + OCSc1[c]snn1,107.4
C-N,[NH2] + O=[C]c1snnc1SCO,101.2
C-S,NC(=O)c1[c]nns1 + OC[S],94.3
C-H,NC(=O)c1snnc1S[CH]O + [H],92.8
C-O,[CH2]Sc1nnsc1C(N)=O + [OH],92.6
C-S,NC(=O)c1snnc1[S] + [CH2]O,69.1

**CC(=O)OC1CCCC(C=O)C1**

bond,radicals formed,bond dissociation enthalpy (kcal/mol)
C-O,C[C]=O + [O]C1CCCC(C=O)C1,100.9
C-H,CC(=O)OC1[CH]C(C=O)CCC1 + [H],100.5
C-H,CC(=O)OC1[CH]CCC(C=O)C1 + [H],100.0
C-H,CC(=O)O[C]1CCCC(C=O)C1 + [H],99.5
C-H,CC(=O)OC1CC[CH]C(C=O)C1 + [H],99.5
C-H,CC(=O)OC1C[CH]CC(C=O)C1 + [H],99.1
C-H,[CH2]C(=O)OC1CCCC(C=O)C1 + [H],98.5
C-C,[CH3] + O=[C]OC1CCCC(C=O)C1,93.7
C-O,CC([O])=O + O=CC1C[CH]CCC1,90.7
C-H,CC(=O)OC1CCCC([C]=O)C1 + [H],89.6
C-H,CC(=O)OC1CCC[C](C=O)C1 + [H],87.1
C-C,CC(=O)OC1C[CH]CCC1 + [CH]=O,82.6

**CC(C)C1=CCC1**

bond,radicals formed,bond dissociation enthalpy (kcal/mol)
C-H,CC(C)C1=[C]CC1 + [H],111.5
C-C,C[CH]C + [C]1=CCC1,101.9
C-H,[CH2]C(C)C1=CCC1 + [H],101.8
C-H,CC(C)C1=CC[CH]1 + [H],91.7
C-H,CC(C)C1=C[CH]C1 + [H],91.0
C-H,C[C](C)C1=CCC1 + [H],81.6
C-C,[CH3] + C[CH]C1=CCC1,73.5